Computed tautomeric equilibria (isolated molecules, 298.15 K, ±2 kJ/mol)

tautomer A          tautomer B          ΔH (A to B) (kJ/mol)  ΔG (A to B) (kJ/mol)  B at equilibrium (%)
CC(=O)NN1CCC(O)CC1  CC(O)=NN1CCC(O)CC1  18                    20                    <1
CC(=O)NN1CCC(O)CC1  C=C(O)NN1CCC(O)CC1  89                    93                    <1